# Computed proton affinities (gas phase, 298.15 K, ±1.9 kJ/mol)

## CNC(=O)OCF

ion formed: atom | proton affinity (kJ/mol)
CNC(=[OH+])OCF: O | 841.7

## CNC(=O)OCN

CNC(=O)OC[NH3+]: N | 912.6
CNC(=[OH+])OCN: O | 902.9

## CNC(=O)OCN(C)C

CNC(=O)OC[NH+](C)C: N | 965.4

## CNC(=O)OCOC

CNC(=[OH+])OCOC: O | 896.1

## CNC(=O)OCS

CNC(=[OH+])OCS: O | 862.5
CNC(=O)OC[SH2+]: S | 798.0
CNC(=O)[OH+]CS: O | 752.9

## CNC(=O)OCSC

CNC(=[OH+])OCSC: O | 890.4
CNC(=O)OC[SH+]C: S | 852.3
CNC(=O)[OH+]CSC: O | 775.7

## CNC(=O)OC[N+](=O)[O-]

CNC(=[OH+])OC[N+](=O)[O-]: O | 829.0

## COC(=O)NCBr

COC(=[OH+])NCBr: O | 837.4
C[OH+]C(=O)NCBr: O | 721.2

## COC(=O)NCC(C)=O

COC(=[OH+])NCC(C)=O: O | 889.8

## COC(=O)NCC(C)C

COC(=[OH+])NCC(C)C: O | 873.0
C[OH+]C(=O)NCC(C)C: O | 764.8

## COC(=O)NCC1CC1

COC(=[OH+])NCC1CC1: O | 878.3
C[OH+]C(=O)NCC1CC1: O | 767.3

## COC(=O)NCC=O

COC(=[OH+])NCC=O: O | 868.8